# Conformers of COC1=CCC[C@H]1c1cccs1 (computed, gas phase, atoms numbered as in the SMILES, hydrogens last, machine-learned potential, ±0.4 kJ/mol)

conformer: shape, energy above the lowest (kJ/mol)
- 1: C1-O2-C3-C4 -1°; C6-C7-C8-C9 -108°, 0.00
- 2: C1-O2-C3-C4 -2°; C6-C7-C8-C9 -114°, 0.12
- 3: C1-O2-C3-C4 -1°; C6-C7-C8-C9 83°, 1.71
- 4: C1-O2-C3-C4 0°; C6-C7-C8-C9 85°, 4.28
- 5: C1-O2-C3-C4 160°; C6-C7-C8-C9 89°, 13.28